Computed bond lengths and angles of CCC(=O)c1sc(CN)c2c1[C@@H](C[C@@H](O)CN)S[C@H](C)C2 (gas phase, atoms numbered as in the SMILES, hydrogens last):

| bond | length (Å) |
| --- | --- |
| C1-C2 | 1.518 |
| C2-C3 | 1.510 |
| C3=O4 | 1.220 |
| C3-C5 | 1.480 |
| C5:S6 | 1.720 |
| S6:C7 | 1.705 |
| C7-C8 | 1.497 |
| C8-N9 | 1.465 |
| C7:C10 | 1.376 |
| C10:C11 | 1.427 |
| C11-C12 | 1.508 |
| C12-C13 | 1.537 |
| C13-C14 | 1.512 |
| C14-O15 | 1.419 |
| C14-C16 | 1.519 |
| C16-N17 | 1.463 |
| C12-S18 | 1.816 |
| S18-C19 | 1.811 |
| C19-C20 | 1.520 |
| C19-C21 | 1.519 |
| C11:C5 | 1.387 |
| C21-C10 | 1.503 |

| angle | value (degrees) |
| --- | --- |
| C1-C2-C3 | 112.3 |
| C2-C3-O4 | 121.0 |
| C2-C3-C5 | 120.4 |
| O4-C3-C5 | 118.6 |
| C3-C5-S6 | 114.4 |
| C3-C5-C11 | 134.2 |
| S6-C5-C11 | 111.4 |
| C5-S6-C7 | 92.1 |
| S6-C7-C8 | 120.5 |
| S6-C7-C10 | 112.3 |
| C8-C7-C10 | 127.2 |
| C7-C8-N9 | 110.2 |
| C7-C10-C11 | 112.2 |
| C7-C10-C21 | 122.2 |